Reaction enthalpies from bond strengths (calculated, gas phase, 298.15 K, bond dissociation enthalpies in kJ/mol, ±2 kJ/mol)

O=CCOC(=O)CO[N+](=O)[O-] + Cl → O=CC(Cl)OC(=O)CO[N+](=O)[O-] + [H][H]
Broken: C-H in O=CCOC(=O)CO[N+](=O)[O-] 377.8, Cl-H in Cl 431.1
Formed: C-Cl in O=CC(Cl)OC(=O)CO[N+](=O)[O-] 295.4, H-H in [H][H] 435.4
ΔH = 808.9 - 730.8 = 78.1 kJ/mol

CSCN(C)C(=O)CCl + S → CSCS + CNC(=O)CCl
Broken: C-N in CSCN(C)C(=O)CCl 350.9, S-H in S 380.5
Formed: C-S in CSCS 280.5, N-H in CNC(=O)CCl 459.3
ΔH = 731.4 - 739.8 = -8.4 kJ/mol

OCc1cc(F)nc(S)n1 + [H][H] → CO + Fc1ccnc(S)n1
Broken: C-C in OCc1cc(F)nc(S)n1 413.1, H-H in [H][H] 435.4
Formed: C-H in CO 401.6, C-H in Fc1ccnc(S)n1 453.5
ΔH = 848.5 - 855.1 = -6.6 kJ/mol

C=CC1CCCC(NC(C)=O)N1 + F → C=CC1CCCC(F)N1 + CC(N)=O
Broken: C-N in C=CC1CCCC(NC(C)=O)N1 384.5, F-H in F 570.3
Formed: C-F in C=CC1CCCC(F)N1 480.2, N-H in CC(N)=O 466.9
ΔH = 954.8 - 947.1 = 7.7 kJ/mol

O=[N+]([O-])C1CCC(S)CC1 + C → CC1CCC([N+](=O)[O-])CC1 + S
Broken: C-S in O=[N+]([O-])C1CCC(S)CC1 312.3, C-H in C 438.0
Formed: C-C in CC1CCC([N+](=O)[O-])CC1 375.7, S-H in S 380.5
ΔH = 750.3 - 756.2 = -5.9 kJ/mol